**Enthalpies of isomers (computed, isolated molecules, 298.15 K)**

C13H18N2O3 (±0.03 eV)

| isomer | relative enthalpy (eV) |
| --- | --- |
| COc1ccc([C@@H](N)C(=O)NCCC(C)=O)cc1 | 0.000 |
| O=C(O[C@@H]1C[C@H]1CCn1cccn1)[C@H]1CCCO1 | 1.869 |
| COC(=O)[C@@H](Oc1cccc(NN)c1)C1CCC1 | 2.127 |

C10H7ClF3N (±0.03 eV)

| isomer | relative enthalpy (eV) |
| --- | --- |
| N#Cc1ccc([C@@H](Cl)CC(F)(F)F)cc1 | 0.000 |
| N#Cc1ccc(C[C@@H](Cl)C(F)(F)F)cc1 | 0.060 |
| N#C[C@@H](CC(F)(F)F)c1ccc(Cl)cc1 | 0.113 |
| N#C[C@@H](CCl)c1ccc(C(F)(F)F)cc1 | 0.194 |

C15H19NO2S (±0.013 eV)

| isomer | relative enthalpy (eV) |
| --- | --- |
| c1cnc2c(c1)C[C@@H]2O[C@@H]1CC[C@@H]2OCSC[C@H]2C1 | 0.000 |
| c1cnc2c(c1)C[C@@H]2O[C@@H]1CC[C@H]2OCSC[C@@H]2C1 | 0.134 |
| c1cnc2c(c1)C[C@@H]2O[C@H]1CC[C@@H]2OCSC[C@@H]2C1 | 0.248 |
| c1cnc2c(c1)C[C@@H]2O[C@@H]1CC[C@H]2OCSC[C@H]2C1 | 0.249 |